**Electron affinities of radicals, calculated (gas phase, 298.15 K, ±0.5 kcal/mol)**

radical: anion | electron affinity (kcal/mol)
COC(C)C[O]: COC(C)C[O-] | 44.8
C=CC=C(CCl)C(=O)[C]1CCC1: C=CC=C(CCl)C(=O)[C-]1CCC1 | 46.4